Calculated reaction energies (isolated molecules, 298.15 K, ±0.6 kcal/mol)

reaction	type	reaction enthalpy (kcal/mol)
C[Si](C)(CCl)c1nnon1 + Cl (hydrogen chloride) = C[Si](C)(C)c1nnon1 + ClCl (chlorine)	reverse of the chlorination of a saturated carbon	24.9